Calculated conformers (isolated molecules, atoms numbered as in the SMILES, hydrogens last, from a machine-learned potential, ±0.1 kcal/mol)

C#CC[C@H]1CN1c1ccc(C)cc1:

conformer: shape | relative energy (kcal/mol)
1: C2-C3-C4-C5 -154°; C5-N6-C7-C8 53° | 0.00
2: C2-C3-C4-C5 89°; C5-N6-C7-C8 -129° | 0.30
3: C2-C3-C4-C5 89°; C5-N6-C7-C8 143° | 1.76
4: C2-C3-C4-C5 89°; C5-N6-C7-C8 -40° | 1.79
5: C2-C3-C4-C5 -163°; C5-N6-C7-C8 -42° | 1.95

N[C@H](CO)CC1CC1:

1: H9-N1-C2-C3 -73°; N1-C2-C3-O4 -59°; C2-C3-O4-H14 43°; N1-C2-C5-C6 -179°; C2-C5-C6-C7 -88°; hydrogen bond O4-H···N1 2.27 Å | 0.00
2: H9-N1-C2-C3 74°; N1-C2-C3-O4 55°; C2-C3-O4-H14 -39°; N1-C2-C5-C6 -63°; C2-C5-C6-C7 90°; hydrogen bond O4-H···N1 2.20 Å | 0.25
3: H9-N1-C2-C3 -165°; N1-C2-C3-O4 54°; C2-C3-O4-H14 -39°; N1-C2-C5-C6 -176°; C2-C5-C6-C7 148°; hydrogen bond O4-H···N1 2.18 Å | 0.46
4: H9-N1-C2-C3 -162°; N1-C2-C3-O4 56°; C2-C3-O4-H14 -41°; N1-C2-C5-C6 57°; C2-C5-C6-C7 -88°; hydrogen bond O4-H···N1 2.20 Å | 0.90
5: H9-N1-C2-C3 167°; N1-C2-C3-O4 52°; C2-C3-O4-H14 -74°; N1-C2-C5-C6 -66°; C2-C5-C6-C7 -148° | 1.90

O=[N+]([O-])[C@H]1CC[C@H](C2CC2)C1:

1: O1-N2-C4-C5 111°; C6-C7-C8-C9 85° | 0.00
2: O1-N2-C4-C5 -19°; C6-C7-C8-C9 157° | 0.30
3: O1-N2-C4-C5 -54°; C6-C7-C8-C9 158° | 0.74
4: O1-N2-C4-C5 -71°; C6-C7-C8-C9 30° | 1.19